# Calculated acidities (isolated molecules, 298.15 K, ±2 kJ/mol)

## N#CCCCc1ccccc1

| ion formed | atom | deprotonation enthalpy (kJ/mol) |
| --- | --- | --- |
| N#C[CH-]CCc1ccccc1 | C | 1555 |

## N#CCCF

| ion formed | atom | deprotonation enthalpy (kJ/mol) |
| --- | --- | --- |
| N#C[CH-]CF | C | 1500 |

## N#CCCOc1ccccc1

| ion formed | atom | deprotonation enthalpy (kJ/mol) |
| --- | --- | --- |
| N#C[CH-]COc1ccccc1 | C | 1505 |

## N#CCCS

| ion formed | atom | deprotonation enthalpy (kJ/mol) |
| --- | --- | --- |
| N#CCC[S-] | S | 1429 |

## N#CCCc1ccc(F)cc1

| ion formed | atom | deprotonation enthalpy (kJ/mol) |
| --- | --- | --- |
| N#C[CH-]Cc1ccc(F)cc1 | C | 1538 |

## N#CCCc1ccco1

| ion formed | atom | deprotonation enthalpy (kJ/mol) |
| --- | --- | --- |
| N#C[CH-]Cc1ccco1 | C | 1553 |